Heats of reaction, calculated (gas phase, 298.15 K, machine-learned potential, ±0.8 kcal/mol)

reaction                                                             type                                             heat of reaction (kcal/mol)  ΔG (kcal/mol)
Clc1cccc(OCBr)c1 + O[N+](=O)[O-] = O=[N+]([O-])c1ccc(OCBr)cc1Cl + O  nitration of the aromatic ring with nitric acid  -23.1                        -21.5
Clc1cccc(OCBr)c1 + O[N+](=O)[O-] = O=[N+]([O-])c1c(Cl)cccc1OCBr + O  nitration of the aromatic ring with nitric acid  -20.3                        -19.0